# Bonds broken and formed, calculated (isolated molecules, 298.15 K, bond dissociation enthalpies in kJ/mol, ±2 kJ/mol)

C=CN1CCOC(C)C1 + BrBr (bromine) → C=CN1CCOC(Br)C1 + CBr (bromomethane); broken C-C in C=CN1CCOC(C)C1 376, Br-Br in BrBr (bromine) 192; formed C-Br in C=CN1CCOC(Br)C1 293, C-Br in CBr (bromomethane) 294; ΔH 568 - 587 = -19 kJ/mol

CC(C)N(O)C(=O)O + N (ammonia) → NC(=O)O + CC(C)NO; broken C-N in CC(C)N(O)C(=O)O 325, N-H in N (ammonia) 449; formed C-N in NC(=O)O 435, N-H in CC(C)NO 341; ΔH 774 - 776 = -2 kJ/mol